Calculated torsional energies of C1=C[C@@H](C2CCC2)CC1 (gas phase, the rest relaxed at each angle, atoms numbered as in the SMILES, hydrogens last, ±0.004 eV):

| C2-C3-C4-C5 angle (degrees) | torsional energy (eV) |
| --- | --- |
| 0 | 0.183 |
| 30 | 0.059 |
| 60 | 0.030 |
| 90 | 0.150 |
| 120 | 0.220 |
| 150 | 0.070 |
| 180 | 0.055 |
| 210 | 0.149 |
| 240 | 0.163 |
| 270 | 0.038 |
| 300 | 0.006 |
| 330 | 0.121 |